Deprotonation enthalpies of CC(=O)Nc1ncc(OC(C)=O)cn1, calculated (gas phase, 298.15 K, ±2 kJ/mol)

| ion formed | atom | deprotonation enthalpy (kJ/mol) |
| --- | --- | --- |
| CC(=O)[N-]c1ncc(OC(C)=O)cn1 | N | 1459 |
| [CH2-]C(=O)Oc1cnc(NC(C)=O)nc1 | C | 1468 |
| [CH2-]C(=O)Nc1ncc(OC(C)=O)cn1 | C | 1529 |